Conformers (calculated, gas phase, atoms numbered as in the SMILES, hydrogens last, machine-learned potential, ±0.004 eV):

OCCC#C[SiH3]

{"conformer": "1", "shape": "H7-O1-C2-C3 -58°; O1-C2-C3-C4 60°", "energy_above_the_lowest_ev": 0.000}
{"conformer": "2", "shape": "H7-O1-C2-C3 178°; O1-C2-C3-C4 179°", "energy_above_the_lowest_ev": 0.047}
{"conformer": "3", "shape": "H7-O1-C2-C3 72°; O1-C2-C3-C4 178°", "energy_above_the_lowest_ev": 0.057}
{"conformer": "4", "shape": "H7-O1-C2-C3 -171°; O1-C2-C3-C4 68°", "energy_above_the_lowest_ev": 0.090}
{"conformer": "5", "shape": "H7-O1-C2-C3 63°; O1-C2-C3-C4 61°", "energy_above_the_lowest_ev": 0.100}

C=C[C@H](C#CC)S/C=C/SC

{"conformer": "1", "shape": "C1-C2-C3-C4 8°; C2-C3-S7-C8 67°; C3-S7-C8-C9 137°; C8-C9-S10-C11 146°", "energy_above_the_lowest_ev": 0.000}
{"conformer": "2", "shape": "C1-C2-C3-C4 8°; C2-C3-S7-C8 68°; C3-S7-C8-C9 140°; C8-C9-S10-C11 145°", "energy_above_the_lowest_ev": 0.000}
{"conformer": "3", "shape": "C1-C2-C3-C4 7°; C2-C3-S7-C8 68°; C3-S7-C8-C9 -139°; C8-C9-S10-C11 -144°", "energy_above_the_lowest_ev": 0.001}
{"conformer": "4", "shape": "C1-C2-C3-C4 -130°; C2-C3-S7-C8 -64°; C3-S7-C8-C9 137°; C8-C9-S10-C11 145°", "energy_above_the_lowest_ev": 0.039}
{"conformer": "5", "shape": "C1-C2-C3-C4 5°; C2-C3-S7-C8 66°; C3-S7-C8-C9 -179°; C8-C9-S10-C11 -180°", "energy_above_the_lowest_ev": 0.087}

C=C[C@H](C#CC)S/C=C\SC

{"conformer": "1", "shape": "C1-C2-C3-C4 6°; C2-C3-S7-C8 65°; C3-S7-C8-C9 160°; C8-C9-S10-C11 -158°", "energy_above_the_lowest_ev": 0.000}
{"conformer": "2", "shape": "C1-C2-C3-C4 6°; C2-C3-S7-C8 66°; C3-S7-C8-C9 159°; C8-C9-S10-C11 -155°", "energy_above_the_lowest_ev": 0.000}
{"conformer": "3", "shape": "C1-C2-C3-C4 5°; C2-C3-S7-C8 66°; C3-S7-C8-C9 -174°; C8-C9-S10-C11 -179°", "energy_above_the_lowest_ev": 0.012}
{"conformer": "4", "shape": "C1-C2-C3-C4 5°; C2-C3-S7-C8 65°; C3-S7-C8-C9 176°; C8-C9-S10-C11 -82°", "energy_above_the_lowest_ev": 0.040}
{"conformer": "5", "shape": "C1-C2-C3-C4 4°; C2-C3-S7-C8 67°; C3-S7-C8-C9 -177°; C8-C9-S10-C11 86°", "energy_above_the_lowest_ev": 0.046}

C1C[C@H]2CC[C@H]2[C@H]2C[C@@H]12

{"conformer": "1", "shape": "differs in other angles", "energy_above_the_lowest_ev": 0.000}
{"conformer": "2", "shape": "differs in other angles", "energy_above_the_lowest_ev": 0.131}

CC(=O)NC[C@H](F)OC(C)=O

{"conformer": "1", "shape": "C1-C2-N4-C5 174°; C2-N4-C5-C6 -82°; N4-C5-C6-F7 -62°; C5-C6-O8-C9 -160°; C6-O8-C9-C10 -179°", "energy_above_the_lowest_ev": 0.000}
{"conformer": "2", "shape": "C1-C2-N4-C5 176°; C2-N4-C5-C6 -85°; N4-C5-C6-F7 -61°; C5-C6-O8-C9 -161°; C6-O8-C9-C10 -179°", "energy_above_the_lowest_ev": 0.007}
{"conformer": "3", "shape": "C1-C2-N4-C5 -179°; C2-N4-C5-C6 87°; N4-C5-C6-F7 -179°; C5-C6-O8-C9 -160°; C6-O8-C9-C10 -178°", "energy_above_the_lowest_ev": 0.024}
{"conformer": "4", "shape": "C1-C2-N4-C5 170°; C2-N4-C5-C6 -85°; N4-C5-C6-F7 -169°; C5-C6-O8-C9 -95°; C6-O8-C9-C10 175°", "energy_above_the_lowest_ev": 0.042}
{"conformer": "5", "shape": "C1-C2-N4-C5 171°; C2-N4-C5-C6 -113°; N4-C5-C6-F7 60°; C5-C6-O8-C9 -160°; C6-O8-C9-C10 -176°", "energy_above_the_lowest_ev": 0.064}

CN(C)N1CCO[C@H](F)C1

{"conformer": "1", "shape": "C1-N2-N4-C5 -152°; N2 on N4 equatorial; F9 on C8 equatorial", "energy_above_the_lowest_ev": 0.000}
{"conformer": "2", "shape": "C1-N2-N4-C5 -83°", "energy_above_the_lowest_ev": 0.142}
{"conformer": "3", "shape": "C1-N2-N4-C5 -68°; N2 on N4 equatorial; F9 on C8 equatorial", "energy_above_the_lowest_ev": 0.169}
{"conformer": "4", "shape": "C1-N2-N4-C5 -47°", "energy_above_the_lowest_ev": 0.220}
{"conformer": "5", "shape": "C1-N2-N4-C5 152°", "energy_above_the_lowest_ev": 0.265}